# Computed proton affinities (gas phase, 298.15 K, ±0.5 kcal/mol)

## CC(C)CC#CCCO

| ion formed | atom | proton affinity (kcal/mol) |
| --- | --- | --- |
| CC(C)CC#CCC[OH2+] | O | 194.5 |

## CC(C)CC#CCN

| ion formed | atom | proton affinity (kcal/mol) |
| --- | --- | --- |
| CC(C)CC#CC[NH3+] | N | 217.8 |

## CC(C)CC#CCO

| ion formed | atom | proton affinity (kcal/mol) |
| --- | --- | --- |
| CC(C)CC#CC[OH2+] | O | 187.6 |

## CCC#CCC#N

| ion formed | atom | proton affinity (kcal/mol) |
| --- | --- | --- |
| CCC#CCC#[NH+] | N | 188.7 |

## CCC#CCC=O

| ion formed | atom | proton affinity (kcal/mol) |
| --- | --- | --- |
| CCC#CCC=[OH+] | O | 194.0 |

## CCC#CCCN

| ion formed | atom | proton affinity (kcal/mol) |
| --- | --- | --- |
| CCC#CCC[NH3+] | N | 222.5 |

## CCCC#CCC(=O)O

| ion formed | atom | proton affinity (kcal/mol) |
| --- | --- | --- |
| CCCC#CCC(O)=[OH+] | O | 197.8 |

## CCCC#CCC(C)=O

| ion formed | atom | proton affinity (kcal/mol) |
| --- | --- | --- |
| CCCC#CCC(C)=[OH+] | O | 203.9 |

## CCCC#CCCN

| ion formed | atom | proton affinity (kcal/mol) |
| --- | --- | --- |
| CCCC#CCC[NH3+] | N | 223.0 |